Conformers of CC(=O)CCO/C=C\P(C)C, computed (isolated molecules, atoms numbered as in the SMILES, hydrogens last, from a machine-learned potential, ±0.1 kcal/mol)

conformer,shape,ΔE (kcal/mol)
1,C1-C2-C4-C5 131°; C2-C4-C5-O6 -73°; C4-C5-O6-C7 82°; C5-O6-C7-C8 -146°; C7-C8-P9-C10 -172°,0.00
2,C1-C2-C4-C5 109°; C2-C4-C5-O6 -59°; C4-C5-O6-C7 -176°; C5-O6-C7-C8 -160°; C7-C8-P9-C10 171°,0.34
3,C1-C2-C4-C5 142°; C2-C4-C5-O6 -74°; C4-C5-O6-C7 90°; C5-O6-C7-C8 -164°; C7-C8-P9-C10 66°,0.96
4,C1-C2-C4-C5 -179°; C2-C4-C5-O6 180°; C4-C5-O6-C7 178°; C5-O6-C7-C8 165°; C7-C8-P9-C10 168°,1.00